Isomers, calculated (isolated molecules, 298.15 K, ±0.3 kcal/mol):

C12H23N6OP:

isomer	enthalpy above the lowest of these (kcal/mol)
C[P@@](CC(C)(C)C)[C@@H]1C[C@@](/C=N/O)(Cc2nnn[nH]2)N1	1.6
C[P@@](CC(C)(C)C)[C@@H]1C[C@@](/C=N\O)(Cc2nnn[nH]2)N1	3.0
C[P@@](CC(C)(C)C)[C@@H]1C[C@](/C=N/O)(Cc2nnn[nH]2)N1	0.5
C[P@@](CC(C)(C)C)[C@H]1C[C@@](/C=N/O)(Cc2nnn[nH]2)N1	0.0

C8H14FOP:

isomer	enthalpy above the lowest of these (kcal/mol)
CP(C)[C@@H]1CC[C@@H](CF)C1=O	0.1
CP(C)[C@@H]1CC[C@H](CF)C1=O	0.0

C5H10ClF:

isomer	enthalpy above the lowest of these (kcal/mol)
FCCCCCCl	4.2
CC(C)C[C@@H](F)Cl	0.0

C7H10F4:

isomer	enthalpy above the lowest of these (kcal/mol)
C[C@@H]1CC[C@H](C(F)(F)F)[C@H]1F	0.5
C[C@@H]1CC[C@@H](C(F)(F)F)[C@@H]1F	0.0
C[C@@H]1CC[C@@H](C(F)(F)F)[C@H]1F	2.6
C[C@@H]1CC[C@H](C(F)(F)F)[C@@H]1F	2.2

C11H16N6O5S:

isomer	enthalpy above the lowest of these (kcal/mol)
CN[C@@]1(C(=O)n2cnnn2)S[C@@H](O)[C@@H](C(N)=O)C[C@@H]1C(=O)OC	2.9
CN[C@@]1(C(=O)n2cnnn2)S[C@@H](O)[C@H](C(N)=O)C[C@@H]1C(=O)OC	4.7
CN[C@@]1(C(=O)n2cnnn2)S[C@@H](O)[C@@H](C(N)=O)C[C@H]1C(=O)OC	0.0
CN[C@@]1(C(=O)n2cnnn2)S[C@H](O)[C@@H](C(N)=O)C[C@@H]1C(=O)OC	0.7

C4H2N2O2:

isomer	enthalpy above the lowest of these (kcal/mol)
N#Cc1nc(O)co1	7.9
N#CC#CC[N+](=O)[O-]	97.6
N#CCC#C[N+](=O)[O-]	113.5
N#Cc1cc(O)on1	28.2
N#Cc1coc(O)n1	0.0